## Calculated bond dissociation enthalpy by substituent (isolated molecules, 298.15 K, ±0.02 eV)

{"substituent": "acetoxy", "molecule": "CC(=O)ON1CC(C#N)CC1=O", "product": "CC(=O)ON1C[C](C#N)CC1=O + [H]", "bond_dissociation_enthalpy_ev": 3.866}
{"substituent": "benzyl", "molecule": "N#CC1CC(=O)N(Cc2ccccc2)C1", "product": "N#C[C]1CC(=O)N(Cc2ccccc2)C1 + [H]", "bond_dissociation_enthalpy_ev": 3.890}
{"substituent": "formyl", "molecule": "N#CC1CC(=O)N(C=O)C1", "product": "N#C[C]1CC(=O)N(C=O)C1 + [H]", "bond_dissociation_enthalpy_ev": 3.897}
{"substituent": "ethynyl", "molecule": "C#CN1CC(C#N)CC1=O", "product": "C#CN1C[C](C#N)CC1=O + [H]", "bond_dissociation_enthalpy_ev": 3.899}
{"substituent": "cyclopropyl", "molecule": "N#CC1CC(=O)N(C2CC2)C1", "product": "N#C[C]1CC(=O)N(C2CC2)C1 + [H]", "bond_dissociation_enthalpy_ev": 3.900}
{"substituent": "methylthio", "molecule": "CSN1CC(C#N)CC1=O", "product": "CSN1C[C](C#N)CC1=O + [H]", "bond_dissociation_enthalpy_ev": 3.906}
{"substituent": "acetamido", "molecule": "CC(=O)NN1CC(C#N)CC1=O", "product": "CC(=O)NN1C[C](C#N)CC1=O + [H]", "bond_dissociation_enthalpy_ev": 3.910}
{"substituent": "nitro", "molecule": "N#CC1CC(=O)N([N+](=O)[O-])C1", "product": "N#C[C]1CC(=O)N([N+](=O)[O-])C1 + [H]", "bond_dissociation_enthalpy_ev": 3.930}